Calculated heats of reaction (isolated molecules, 298.15 K, from a machine-learned potential, ±0.03 eV):

reaction: heat of reaction (eV)
- COc1cc(NC(C)=O)[nH]n1 + O[N+](=O)[O-] (nitric acid) ⇌ COc1n[nH]c(NC(C)=O)c1[N+](=O)[O-] + O (water): -1.406